Conformers, calculated (isolated molecules, atoms numbered as in the SMILES, hydrogens last, ±0.1 kcal/mol):

COCC(=O)/C=C(\O)S

conformer: shape | relative energy (kcal/mol)
1: C1-O2-C3-C4 179°; O2-C3-C4-O5 180°; C3-C4-C6-C7 -180°; C6-C7-O8-H16 0°; C6-C7-S9-H17 -179°; hydrogen bond O8-H···O5 1.57 Å | 0.00
2: C1-O2-C3-C4 77°; O2-C3-C4-O5 -162°; C3-C4-C6-C7 179°; C6-C7-O8-H16 -1°; C6-C7-S9-H17 180°; hydrogen bond O8-H···O5 1.57 Å | 0.14
3: C1-O2-C3-C4 180°; O2-C3-C4-O5 180°; C3-C4-C6-C7 -180°; C6-C7-O8-H16 0°; C6-C7-S9-H17 0°; hydrogen bond O8-H···O5 1.57 Å | 0.52
4: C1-O2-C3-C4 -78°; O2-C3-C4-O5 161°; C3-C4-C6-C7 -178°; C6-C7-O8-H16 1°; C6-C7-S9-H17 0°; hydrogen bond O8-H···O5 1.58 Å | 0.72

COC(=O)C/C(C=O)=N/O

1: C1-O2-C3-O4 0°; O2-C3-C5-C6 165°; C3-C5-C6-C7 -65°; C5-C6-C7-O8 -10°; C6-N9-O10-H17 178° | 0.00
2: C1-O2-C3-O4 -2°; O2-C3-C5-C6 -23°; C3-C5-C6-C7 -62°; C5-C6-C7-O8 -2°; C6-N9-O10-H17 179° | 0.69
3: C1-O2-C3-O4 0°; O2-C3-C5-C6 -166°; C3-C5-C6-C7 -61°; C5-C6-C7-O8 179°; C6-N9-O10-H17 1°; hydrogen bond O10-H···O8 1.70 Å | 1.04

COC(=O)C/C(C=O)=N\O

1: C1-O2-C3-O4 -1°; O2-C3-C5-C6 166°; C3-C5-C6-C7 105°; C5-C6-C7-O8 2°; C6-N9-O10-H17 179° | 0.00
2: C1-O2-C3-O4 0°; O2-C3-C5-C6 -32°; C3-C5-C6-C7 113°; C5-C6-C7-O8 0°; C6-N9-O10-H17 180° | 0.28
3: C1-O2-C3-O4 -2°; O2-C3-C5-C6 -20°; C3-C5-C6-C7 -66°; C5-C6-C7-O8 -1°; C6-N9-O10-H17 180° | 0.90